**Conformers, computed (isolated molecules, atoms numbered as in the SMILES, hydrogens last, ±0.4 kJ/mol)**

CC(=O)O[C@H]1CCO1

conformer: shape, relative energy (kJ/mol)
1: C1-C2-O4-C5 177°; C2-O4-C5-C6 176°, 0.00
2: C1-C2-O4-C5 178°; C2-O4-C5-C6 81°, 0.97
3: C1-C2-O4-C5 -176°; C2-O4-C5-C6 -48°, 3.58
4: C1-C2-O4-C5 -2°; C2-O4-C5-C6 -174°, 17.77
5: C1-C2-O4-C5 2°; C2-O4-C5-C6 87°, 32.64

CC[C@H]1CCO1

1: C1-C2-C3-C4 -168°, 0.00
2: C1-C2-C3-C4 72°, 0.62
3: C1-C2-C3-C4 -50°, 2.72